## Proton affinities, calculated (gas phase, 298.15 K, ±2 kJ/mol)

### C#CC(C=C)SC=Cc1ccc(F)cc1

ion formed: atom; proton affinity (kJ/mol)
C#CC(C=C)[SH+]C=Cc1ccc(F)cc1: S; 851

### O=C(Oc1ccsc1)C1CCCCC1C(=O)Oc1nnno1

O=C(Oc1ccsc1)C1CCCCC1C(=O)Oc1[nH+]nno1: N; 889
O=C(Oc1ccsc1)C1CCCCC1C(=O)Oc1n[nH+]no1: N; 820

### COCC(=O)NCC(C)C

COCC(=[OH+])NCC(C)C: O; 911

### CC(=O)CCCCS

CC(=[OH+])CCCCS: O; 871
CC(=O)CCCC[SH2+]: S; 814

### Nc1cccc(C(=O)OCC(=O)O)c1

[NH3+]c1cccc(C(=O)OCC(=O)O)c1: N; 874
Nc1cccc(C(=[OH+])OCC(=O)O)c1: O; 869

### CC(C)(C)N1CCC(F)CC1=O

CC(C)(C)N1CCC(F)CC1=[OH+]: O; 924